**Reaction energies, computed (gas phase, 298.15 K, machine-learned potential, ±3 kJ/mol)**

reaction: type | reaction enthalpy (kJ/mol) | Gibbs energy of reaction (kJ/mol)
O=C(O)C(CCC1CC1)CC1CC1 + CN -> CNC(=O)C(CCC1CC1)CC1CC1 + O: condensation of the acid with methylamine | -31.4 | -26.5